Isomers (computed, gas phase, 298.15 K, from a machine-learned potential, ±2 kJ/mol)

C4H10N2O2S:

isomer: enthalpy above the lowest of these (kJ/mol)
NCCNC(=O)OCS: 0
CS[C@H](N)C(=O)NCO: 11
NS(=O)(=O)[C@H]1CCNC1: 69

C6H12N2O2S:

CSCNC(=O)NCC(C)=O: 0
CSCC(=N)OCNC(C)=O: 29
CSCOC(=N)CNC(C)=O: 55
C#CCS(=O)(=O)NCN(C)C: 303
C#CCNS(=O)(=O)CN(C)C: 320

C5H10N4O:

N#C[C@](N)(CN)CC(N)=O: 0
N#CCNC(=O)NCCN: 18
N#CCNC(=O)[C@H](N)CN: 32
CNc1nc(CCN)no1: 131
NCOCCc1c[nH]nn1: 172
N#CN1CCCO[C@H]1NN: 218
[N-]=[N+]=N[C@H]1C[C@H](CN)CO1: 239
CNc1nonc1N(C)C: 306

C8H14O4:

CC(=O)OCCCCCC(=O)O: 0
COC(=O)CCCCCC(=O)O: 12
CC(=O)OCC(C)COC(C)=O: 21
COC(=O)C[C@H](C)COC(C)=O: 34
COC(=O)CC(C)CC(=O)OC: 49
CC(=O)OOC(=O)CC(C)(C)C: 244